Bonds broken and formed (computed, gas phase, 298.15 K, bond dissociation enthalpies in kJ/mol, ±2 kJ/mol):

C=C(COC=CF)S(C)=O + [H][H] -> C=C(C)S(C)=O + OC=CF
Broken: C-O in C=C(COC=CF)S(C)=O 191, H-H in [H][H] 435
Formed: C-H in C=C(C)S(C)=O 373, O-H in OC=CF 348
ΔH = 626 - 721 = -95 kJ/mol

C=C(COC=CN)[N+](=O)[O-] + S -> NC=COCS + C=C[N+](=O)[O-]
Broken: C-C in C=C(COC=CN)[N+](=O)[O-] 440, S-H in S 380
Formed: C-S in NC=COCS 303, C-H in C=C[N+](=O)[O-] 488
ΔH = 820 - 791 = 29 kJ/mol

C=C(COC=CN)c1ccccc1 + Br -> NBr + C=COCC(=C)c1ccccc1
Broken: N-C in C=C(COC=CN)c1ccccc1 424, Br-H in Br 365
Formed: N-Br in NBr 218, C-H in C=COCC(=C)c1ccccc1 472
ΔH = 789 - 690 = 99 kJ/mol